# Acidities of O=C1CCC(F)N1, computed (isolated molecules, 298.15 K, from a machine-learned potential, ±0.4 kcal/mol)

| ion formed | atom | deprotonation enthalpy (kcal/mol) |
| --- | --- | --- |
| O=C1CCC(F)[N-]1 | N | 353.5 |
| O=C1[CH-]CC(F)N1 | C | 370.7 |